## Computed conformers of CC(C)[C@@H]1CN[C@H](C[C@@H](O)Cl)C1 (isolated molecules, atoms numbered as in the SMILES, hydrogens last, machine-learned potential, ±0.1 kcal/mol)

| conformer | shape | relative energy (kcal/mol) |
| --- | --- | --- |
| 1 | C1-C2-C4-C5 -64°; N6-C7-C8-C9 64°; C7-C8-C9-O10 -56°; C8-C9-O10-H28 37°; hydrogen bond O10-H···N6 1.90 Å | 0.00 |
| 2 | C1-C2-C4-C5 -179°; N6-C7-C8-C9 55°; C7-C8-C9-O10 -63°; C8-C9-O10-H28 36°; hydrogen bond O10-H···N6 1.84 Å | 0.07 |
| 3 | C1-C2-C4-C5 57°; N6-C7-C8-C9 64°; C7-C8-C9-O10 -56°; C8-C9-O10-H28 37°; hydrogen bond O10-H···N6 1.89 Å | 0.50 |
| 4 | C1-C2-C4-C5 -72°; N6-C7-C8-C9 64°; C7-C8-C9-O10 -56°; C8-C9-O10-H28 37°; hydrogen bond O10-H···N6 1.90 Å | 0.63 |
| 5 | C1-C2-C4-C5 -61°; N6-C7-C8-C9 -66°; C7-C8-C9-O10 47°; C8-C9-O10-H28 1°; hydrogen bond O10-H···N6 1.83 Å | 1.93 |